Computed positions (Å), displacements from the relaxed shape (Å), forces (eV/Å, ±0.009) and work on the way back, half of force times distance (eV), distorted molecules. Atoms in the order of the SMILES, hydrogens last

C#CC1=NCCO1

C1: at (3.212, -0.660, 0.109); moved by (0.000, 0.000, 0.000); force (-0.002, -0.003, 0.004); work (0.000)
C2: at (2.043, -0.387, 0.014); moved by (0.000, 0.000, 0.000); force (0.019, -0.010, -0.049); work (0.000)
C3: at (0.652, -0.078, -0.083); moved by (0.000, 0.000, 0.000); force (0.502, -0.060, -0.125); work (0.000)
N4: at (0.119, 0.636, -0.989); moved by (0.000, 0.000, 0.000); force (0.276, 0.076, -0.241); work (0.000)
C5: at (-1.321, 0.632, -0.705); moved by (0.000, 0.000, 0.000); force (0.493, 0.827, -0.314); work (0.000)
C6: at (-1.380, 0.003, 0.651); moved by (0.070, 0.083, -0.001); force (-3.428, -4.160, 0.012); work (0.293)
O7: at (-0.131, -0.620, 0.888); moved by (0.000, 0.000, 0.000); force (0.642, 0.485, -0.087); work (0.000)
H8: at (4.244, -0.896, 0.185); moved by (0.000, 0.000, 0.000); force (-0.002, 0.004, -0.001); work (0.000)
H9: at (-1.695, 1.652, -0.681); moved by (0.000, 0.000, 0.000); force (0.006, 0.061, -0.144); work (0.000)
H10: at (-1.834, 0.102, -1.506); moved by (0.000, 0.000, 0.000); force (-0.029, -0.128, 0.162); work (0.000)
H11: at (-1.681, 0.603, 1.467); moved by (0.000, 0.000, 0.000); force (0.139, 0.989, 0.748); work (0.000)
H12: at (-2.156, -0.904, 0.653); moved by (0.000, 0.000, 0.000); force (1.386, 1.919, 0.035); work (0.000)

Sum of the work: 0.293 eV. Energy above the relaxed shape: 0.312 eV

O=C(O)C[C@@H](O)/C=C/C1CC1

O1: at (3.551, -1.813, 1.069); moved by (0.083, 0.026, -0.019); force (0.664, 0.180, 0.832); work (-0.022)
C2: at (2.925, -2.041, 0.093); moved by (0.015, 0.030, 0.050); force (-2.306, -0.645, -2.754); work (0.096)
O3: at (3.197, -3.098, -0.805); moved by (-0.123, -0.050, -0.020); force (4.263, 0.245, 2.787); work (0.296)
C4: at (1.653, -1.274, -0.497); moved by (-0.066, 0.058, -0.001); force (1.735, -1.445, 2.418); work (0.100)
C5: at (0.967, -0.369, 0.557); moved by (-0.115, 0.047, 0.012); force (5.884, -3.206, 3.450); work (0.393)
O6: at (1.991, 0.680, 1.013); moved by (-0.017, 0.115, 0.031); force (-0.815, -1.544, -0.171); work (0.085)
C7: at (0.028, 0.450, 0.055); moved by (0.120, 0.153, 0.097); force (-12.630, -5.020, 6.540); work (0.825)
C8: at (-1.444, 0.046, 0.376); moved by (-0.095, -0.055, 0.021); force (5.762, 5.175, -4.658); work (0.465)
C9: at (-2.645, 0.822, -0.220); moved by (-0.103, 0.032, -0.035); force (6.049, -1.591, 0.797); work (0.351)
C10: at (-2.426, 2.117, -1.012); moved by (0.004, 0.035, -0.076); force (2.695, -2.239, 5.978); work (0.261)
C11: at (-2.998, 1.945, 0.508); moved by (0.004, -0.133, 0.053); force (0.284, 6.627, 1.791); work (0.393)
H12: at (4.210, -3.412, -0.453); moved by (0.112, 0.035, -0.079); force (-4.076, 0.980, -1.440); work (0.154)
H13: at (2.083, -0.776, -1.304); moved by (0.027, -0.035, 0.046); force (0.522, 1.507, -1.331); work (0.050)
H14: at (1.087, -2.063, -0.952); moved by (0.086, -0.004, -0.079); force (-0.928, -0.236, 0.167); work (0.046)
H15: at (0.690, -1.112, 1.454); moved by (-0.056, -0.087, 0.062); force (0.271, 1.984, -1.692); work (0.146)
H16: at (2.652, 0.216, 1.530); moved by (-0.095, 0.133, 0.163); force (0.263, -0.186, 0.036); work (0.022)
H17: at (0.145, 0.909, -0.726); moved by (0.009, -0.091, 0.111); force (1.616, 5.432, -8.050); work (0.687)
H18: at (-1.425, -0.545, 1.189); moved by (0.109, 0.065, 0.034); force (-0.977, -2.135, 2.694); work (0.077)
H19: at (-3.366, 0.170, -0.423); moved by (-0.025, 0.040, 0.073); force (-3.093, -2.205, -1.445); work (0.058)
H20: at (-1.431, 2.544, -0.974); moved by (0.018, 0.034, 0.089); force (-0.276, -0.201, -0.537); work (0.030)
H21: at (-3.080, 2.234, -1.724); moved by (0.026, -0.008, 0.038); force (-3.106, 1.156, -3.676); work (0.115)
H22: at (-4.054, 2.258, 0.520); moved by (0.010, 0.023, -0.054); force (0.631, -0.282, 0.564); work (0.015)
H23: at (-2.232, 2.566, 1.313); moved by (0.149, 0.090, 0.070); force (-2.430, -2.350, -2.299); work (0.367)

Sum of the work: 5.009 eV. Energy above the relaxed shape: 5.276 eV